## Enthalpies of homolysis of N#CCCCCC(=O)O, computed (gas phase, 298.15 K, ±0.5 kcal/mol)

| bond | radicals formed | enthalpy of homolysis (kcal/mol) |
| --- | --- | --- |
| C-C | [C]#N + [CH2]CCCC(=O)O | 121.0 |
| O-H | N#CCCCCC([O])=O + [H] | 109.5 |
| C-O | N#CCCCC[C]=O + [OH] | 109.2 |
| C-H | N#CC[CH]CCC(=O)O + [H] | 100.2 |
| C-H | N#CCC[CH]CC(=O)O + [H] | 99.5 |
| C-H | N#CCCC[CH]C(=O)O + [H] | 94.0 |
| C-C | [CH2]CCCC#N + O=[C]O | 92.6 |
| C-H | N#C[CH]CCCC(=O)O + [H] | 92.2 |
| C-C | [CH2]CC#N + [CH2]CC(=O)O | 90.6 |
| C-C | [CH2]CCC#N + [CH2]C(=O)O | 86.1 |
| C-C | [CH2]C#N + [CH2]CCC(=O)O | 83.2 |